**Torsional profiles, computed (isolated molecules, the rest relaxed at each angle, atoms numbered as in the SMILES, hydrogens last, ±0.004 eV)**

**O=c1cc(CCl)cc[nH]1**

C3-C4-C5-Cl6 angle (degrees): relative energy (eV)
0: 0.036
15: 0.042
30: 0.058
45: 0.075
60: 0.078
75: 0.060
90: 0.031
105: 0.008
120: 0.000
135: 0.009
150: 0.032
165: 0.062
180: 0.076
195: 0.062
210: 0.032
225: 0.009
240: 0.000
255: 0.008
270: 0.031
285: 0.060
300: 0.078
315: 0.075
330: 0.058
345: 0.042

**CS(=O)(=O)c1cccs1**

C1-S2-C5-C6 angle (degrees): relative energy (eV)
0: 0.175
15: 0.166
30: 0.141
45: 0.099
60: 0.052
75: 0.016
90: 0.000
105: 0.006
120: 0.029
135: 0.065
150: 0.109
165: 0.154
180: 0.178
195: 0.154
210: 0.109
225: 0.065
240: 0.029
255: 0.006
270: 0.000
285: 0.016
300: 0.052
315: 0.099
330: 0.141
345: 0.166

**FCC1CCCC1**

F1-C2-C3-C4 angle (degrees): relative energy (eV)
0: 0.193
15: 0.164
30: 0.098
45: 0.033
60: 0.001
75: 0.015
90: 0.066
105: 0.127
120: 0.157
135: 0.134
150: 0.077
165: 0.021
180: 0.000
195: 0.021
210: 0.077
225: 0.134
240: 0.157
255: 0.127
270: 0.066
285: 0.015
300: 0.001
315: 0.033
330: 0.098
345: 0.164

**CS(=O)(=O)/C=C/Br**

C1-S2-C5-C6 angle (degrees): relative energy (eV)
0: 0.136
15: 0.142
30: 0.153
45: 0.152
60: 0.124
75: 0.076
90: 0.029
105: 0.000
120: 0.000
135: 0.030
150: 0.085
165: 0.149
180: 0.182
195: 0.149
210: 0.085
225: 0.030
240: 0.000
255: 0.000
270: 0.029
285: 0.076
300: 0.124
315: 0.152
330: 0.153
345: 0.142

**c1cc(-c2cnco2)ccn1**

C2-C3-C4-C5 angle (degrees): relative energy (eV)
0: 0.000
15: 0.006
30: 0.027
45: 0.066
60: 0.119
75: 0.170
90: 0.193
105: 0.168
120: 0.114
135: 0.063
150: 0.025
165: 0.006
180: 0.000
195: 0.006
210: 0.025
225: 0.063
240: 0.114
255: 0.168
270: 0.193
285: 0.170
300: 0.119
315: 0.066
330: 0.027
345: 0.006